Heats of reaction, calculated (isolated molecules, 298.15 K, machine-learned potential, ±0.7 kcal/mol)

| reaction | reaction enthalpy (kcal/mol) | Gibbs energy of reaction (kcal/mol) |
| --- | --- | --- |
| C=CCOC(=O)C(N)C#N + O -> N#CC(N)C(=O)OCCCO | -11.3 | 1.3 |
| C=CCOC(=O)C(N)C#N + [H][H] -> CCCOC(=O)C(N)C#N | -32.2 | -23.2 |
| C=CCOC(=O)C(N)C#N + Br -> CC(Br)COC(=O)C(N)C#N | -19.9 | -8.7 |
| C=CCOC(=O)C(N)C#N + C -> C=CCOC(C)=O + N#CCN | -0.3 | -3.0 |
| C=CCOC(=O)C(N)C(C)(C)C + O -> CC(C)(C)C(N)C(=O)OCCCO | -9.3 | 1.9 |
| C=CCOC(=O)C(N)C(C)(C)C + Cl -> CC(Cl)COC(=O)C(N)C(C)(C)C | -18.2 | -7.1 |
| C=CCOC(=O)C(N)C(C)(C)C + O -> C=CCO + CC(C)(C)C(N)C(=O)O | 4.4 | 2.6 |
| C=CCOC(=O)C(N)C(C)(C)C + C -> C=CCOC(C)=O + CC(C)(C)CN | 4.1 | 0.3 |
| C=CCOC(=O)C(N)C(C)=O + O -> CC(=O)C(N)C(=O)OCCCO | -10.3 | 0.7 |
| C=CCOC(=O)C(N)C(C)=O + ClCl -> C=CCOC(=O)C(N)C(=O)CCl + Cl | -23.6 | -23.3 |
| C=CCOC(=O)C(N)C(C)=O + Cl -> CC(=O)C(N)C(=O)OCCCCl | -15.5 | -4.5 |
| C=CCOC(=O)C(N)C(C)=O + BrBr -> CC(=O)C(N)C(=O)OCC(Br)CBr | -28.8 | -17.2 |
| C=CCOC(=O)C(N)C(C)C + ClCl -> C=CCOC(=O)C(N)C(C)(C)Cl + Cl | -31.8 | -30.4 |
| C=CCOC(=O)C(N)C(C)C + O -> CC(C)C(N)C(=O)OCCCO | -10.9 | 1.7 |
| C=CCOC(=O)C(N)C(C)C + C -> C=CCOC=O + CC(C)C(C)N | 10.1 | 8.0 |
| C=CCOC(=O)C(N)C(C)C + ClCl -> C=CCOC(=O)C(N)C(C)CCl + Cl | -27.9 | -27.2 |